# Reaction enthalpies from bond strengths, computed (gas phase, 298.15 K, bond dissociation enthalpies in kcal/mol, from a machine-learned potential, ±0.5 kcal/mol)

CCC(N)COC(C)=O + hydrogen bromide, Br -> CCC(Br)COC(C)=O + ammonia, N; broken C-N in CCC(N)COC(C)=O 87.3, Br-H in hydrogen bromide, Br 87.2; formed C-Br in CCC(Br)COC(C)=O 72.0, N-H in ammonia, N 107.2; ΔH 174.5 - 179.2 = -4.7 kcal/mol